**Computed geometry and vibrations (gas phase, Å, at the energy minimum)**

COc1ccnc(S)n1, C5H6N2OS:

Harmonic vibrations (cm^-1): 111, 165, 178, 185, 242, 325, 333, 437, 448, 474, 610, 676, 721, 788, 839, 906, 953, 996, 1004, 1065, 1103, 1185, 1213, 1233, 1270, 1363, 1373, 1452, 1496, 1507, 1514, 1610, 1623, 2722, 3063, 3146, 3178, 3187, 3237
Zero-point energy: 2.971 eV
Entropy at 298.15 K (vibrations below 60 cm^-1 counted as 60): 375.1 J/(mol K)
Rotational constants (GHz): 2.300, 1.096, 0.746

15
COc1ccnc(S)n1 C5H6N2OS
C 1.978 -1.260 -1.218
O 1.278 -0.026 -1.408
C 0.306 0.246 -0.538
C -0.398 1.446 -0.705
C -1.387 1.690 0.216
N -1.686 0.849 1.223
C -0.951 -0.251 1.267
S -1.259 -1.424 2.535
N 0.041 -0.605 0.436
H 2.454 -1.282 -0.241
H 1.295 -2.102 -1.299
H 2.719 -1.288 -2.008
H -0.164 2.123 -1.510
H -1.980 2.594 0.166
H -2.247 -0.711 3.085

CCNS(=O)(=O)[C@@H]1CCCSC[C@@]1(C(=O)CC)C(F)F, C12H21F2NO3S2:

Harmonic vibrations (cm^-1): 37, 43, 46, 63, 72, 81, 110, 124, 143, 164, 172, 180, 185, 210, 223, 235, 245, 256, 268, 280, 288, 303, 321, 345, 377, 395, 425, 456, 463, 496, 511, 538, 556, 600, 627, 669, 678, 713, 741, 746, 781, 805, 814, 838, 846, 882, 885, 956, 967, 975, 1006, 1024, 1042, 1057, 1090, 1097, 1098, 1114, 1123, 1139, 1146, 1166, 1170, 1173, 1190, 1204, 1242, 1262, 1274, 1289, 1298, 1310, 1319, 1338, 1348, 1375, 1380, 1381, 1391, 1393, 1408, 1414, 1421, 1423, 1455, 1472, 1474, 1483, 1494, 1502, 1504, 1508, 1508, 1509, 1526, 1751, 3004, 3043, 3044, 3047, 3052, 3056, 3063, 3083, 3089, 3096, 3101, 3113, 3114, 3116, 3132, 3134, 3140, 3140, 3141, 3154, 3525
Zero-point energy: 9.163 eV
Entropy at 298.15 K (vibrations below 60 cm^-1 counted as 60): 634.7 J/(mol K)
Rotational constants (GHz): 0.370, 0.268, 0.208

41
CCNS(=O)(=O)[C@@H]1CCCSC[C@@]1(C(=O)CC)C(F)F C12H21F2NO3S2
C -3.699 1.165 2.589
C -3.050 0.905 1.244
N -2.086 -0.191 1.378
S -1.426 -0.811 0.030
O -2.506 -1.047 -0.876
O -0.566 -1.882 0.443
C -0.359 0.467 -0.733
C -0.659 0.531 -2.237
C -0.451 -0.776 -3.015
C 0.840 -0.832 -3.813
S 2.327 -0.396 -2.868
C 1.881 -0.788 -1.156
C 1.133 0.299 -0.352
C 1.251 0.059 1.178
O 0.536 0.700 1.920
C 2.264 -0.916 1.717
C 2.195 -1.046 3.227
C 1.835 1.643 -0.604
F 3.116 1.563 -0.143
F 1.239 2.658 0.064
H -4.211 0.273 2.943
H -2.954 1.453 3.330
H -4.421 1.974 2.505
H -2.564 1.818 0.883
H -3.789 0.598 0.509
H -1.364 -0.009 2.066
H -0.703 1.395 -0.275
H -0.050 1.324 -2.677
H -1.697 0.841 -2.334
H -1.278 -0.911 -3.712
H -0.501 -1.633 -2.346
H 0.814 -0.115 -4.634
H 0.972 -1.826 -4.238
H 2.851 -0.955 -0.695
H 1.336 -1.727 -1.107
H 3.253 -0.583 1.393
H 2.085 -1.878 1.232
H 2.369 -0.087 3.710
H 1.215 -1.402 3.537
H 2.945 -1.753 3.575
H 1.877 1.899 -1.659

CCNS(=O)(=O)[C@@H]1CCCSC[C@]1(C(=O)CC)C(F)F, C12H21F2NO3S2:

Harmonic vibrations (cm^-1): 45, 48, 59, 74, 87, 107, 112, 125, 139, 146, 169, 183, 190, 201, 210, 228, 239, 254, 271, 282, 293, 309, 329, 341, 356, 377, 382, 417, 449, 465, 490, 550, 564, 581, 611, 628, 681, 692, 744, 772, 790, 809, 810, 816, 875, 883, 899, 940, 953, 979, 1007, 1030, 1043, 1064, 1084, 1093, 1098, 1102, 1113, 1130, 1142, 1152, 1166, 1177, 1188, 1211, 1234, 1255, 1277, 1289, 1294, 1305, 1316, 1339, 1350, 1370, 1376, 1384, 1390, 1394, 1404, 1420, 1422, 1434, 1448, 1458, 1466, 1471, 1488, 1498, 1500, 1503, 1505, 1509, 1526, 1761, 3032, 3038, 3040, 3041, 3054, 3058, 3058, 3062, 3083, 3096, 3097, 3101, 3104, 3108, 3120, 3122, 3127, 3130, 3136, 3140, 3576
Zero-point energy: 9.142 eV
Entropy at 298.15 K (vibrations below 60 cm^-1 counted as 60): 633.4 J/(mol K)
Rotational constants (GHz): 0.343, 0.289, 0.232

41
CCNS(=O)(=O)[C@@H]1CCCSC[C@]1(C(=O)CC)C(F)F C12H21F2NO3S2
C 3.405 1.883 -0.723
C 3.121 0.475 -0.243
N 2.075 -0.114 -1.085
S 1.468 -1.576 -0.717
O 2.360 -2.271 0.160
O 1.054 -2.176 -1.951
C 0.001 -1.243 0.263
C -0.663 -2.615 0.509
C -1.034 -2.859 1.970
C -2.247 -2.088 2.461
S -2.131 -0.291 2.307
C -2.262 -0.142 0.514
C -0.921 -0.135 -0.282
C -0.309 1.255 0.012
O 0.428 1.390 0.963
C -0.746 2.443 -0.813
C -0.479 3.764 -0.112
C -1.288 -0.364 -1.757
F -0.381 0.184 -2.604
F -2.482 0.224 -2.063
H 4.183 2.335 -0.112
H 2.510 2.498 -0.654
H 3.750 1.883 -1.758
H 2.744 0.498 0.777
H 4.022 -0.138 -0.258
H 2.196 -0.027 -2.085
H 0.400 -0.859 1.201
H 0.032 -3.399 0.211
H -1.538 -2.737 -0.134
H -1.242 -3.924 2.100
H -0.170 -2.625 2.594
H -2.405 -2.266 3.525
H -3.150 -2.411 1.938
H -2.904 -0.948 0.157
H -2.794 0.785 0.315
H -1.799 2.334 -1.077
H -0.205 2.383 -1.759
H 0.579 3.882 0.108
H -1.015 3.819 0.834
H -0.799 4.593 -0.739
H -1.367 -1.423 -1.995

BrCSc1c[nH]nn1, C3H4BrN3S:

Harmonic vibrations (cm^-1): 27, 43, 146, 198, 308, 356, 490, 589, 591, 677, 728, 744, 816, 845, 980, 1006, 1046, 1126, 1143, 1211, 1221, 1290, 1315, 1438, 1481, 1547, 3110, 3192, 3300, 3665
Zero-point energy: 2.147 eV
Entropy at 298.15 K (vibrations below 60 cm^-1 counted as 60): 383.5 J/(mol K)
Rotational constants (GHz): 2.176, 0.686, 0.597

12
BrCSc1c[nH]nn1 C3H4BrN3S
Br 2.508 -0.167 -1.421
C 2.076 0.968 0.106
S 0.485 1.771 0.002
C -0.531 0.374 0.224
C -1.377 -0.215 -0.682
N -1.912 -1.244 0.002
N -1.425 -1.313 1.254
N -0.592 -0.328 1.396
H 2.834 1.743 0.142
H 2.125 0.330 0.981
H -1.611 0.010 -1.705
H -2.581 -1.929 -0.301